Reaction enthalpies from bond strengths, calculated (gas phase, 298.15 K, bond dissociation enthalpies in kJ/mol, machine-learned potential, ±3 kJ/mol)

CC(=O)CCC(=O)ON=Cc1ccc(C#N)cc1 + ClCl (chlorine) → Cl (hydrogen chloride) + CC(=O)CCC(=O)ON=Cc1ccc(C#N)c(Cl)c1; broken H-C in CC(=O)CCC(=O)ON=Cc1ccc(C#N)cc1 480, Cl-Cl in ClCl (chlorine) 242; formed H-Cl in Cl (hydrogen chloride) 431, C-Cl in CC(=O)CCC(=O)ON=Cc1ccc(C#N)c(Cl)c1 403; ΔH 722 - 834 = -112 kJ/mol